Electron affinities of radicals, computed (gas phase, 298.15 K, machine-learned potential, ±0.5 kcal/mol):

| radical | anion | electron affinity (kcal/mol) |
| --- | --- | --- |
| CC([S])=S | CC(=S)[S-] | 62.1 |
| CC(C)(C)CC([NH])=S | CC(C)(C)CC([NH-])=S | 64.4 |
| CC(C)C(=S)[CH]C(=O)O | CC(C)C(=S)[CH-]C(=O)O | 76.4 |
| CC(C)C(=S)CC([O])=O | CC(C)C(=S)CC(=O)[O-] | 90.6 |